## Calculated bond strengths (isolated molecules, 298.15 K, some bonds left out, from a machine-learned potential, ±0.5 kcal/mol)

### CN=CCCCO

| bond | radicals formed | bond dissociation enthalpy (kcal/mol) |
| --- | --- | --- |
| C-N | methyl radical, [CH3] + [N]=CCCCO | 75.9 |
| C-C | [CH]=NC + [CH2]CCO | 92.3 |
| C-C | [CH2]C=NC + [CH2]CO | 80.7 |
| C-C | [CH2]CC=NC + [CH2]O | 89.3 |
| C-O | [CH2]CCC=NC + hydroxyl radical, [OH] | 96.5 |
| C-H | [CH2]N=CCCCO + hydrogen atom, [H] | 90.0 |
| C-H | CN=[C]CCCO + hydrogen atom, [H] | 97.8 |
| C-H | CN=C[CH]CCO + hydrogen atom, [H] | 87.1 |
| C-H | CN=CC[CH]CO + hydrogen atom, [H] | 98.6 |
| C-H | CN=CCC[CH]O + hydrogen atom, [H] | 92.0 |
| O-H | CN=CCCC[O] + hydrogen atom, [H] | 105.7 |

### N#CC1NC(=O)NC1=O

| bond | radicals formed | bond dissociation enthalpy (kcal/mol) |
| --- | --- | --- |
| C-C | [C]#N + O=C1[CH]NC(=O)N1 | 96.9 |
| C-H | N#C[C]1NC(=O)NC1=O + hydrogen atom, [H] | 78.5 |
| N-H | N#CC1[N]C(=O)NC1=O + hydrogen atom, [H] | 109.5 |
| N-H | N#CC1NC(=O)[N]C1=O + hydrogen atom, [H] | 120.8 |

### N#CCCCCON=O

| bond | radicals formed | bond dissociation enthalpy (kcal/mol) |
| --- | --- | --- |
| C-C | [C]#N + [CH2]CCCON=O | 121.3 |
| C-C | [CH2]C#N + [CH2]CCON=O | 83.6 |
| C-C | [CH2]CC#N + [CH2]CON=O | 91.7 |
| C-C | [CH2]CCC#N + [CH2]ON=O | 88.2 |
| C-O | [CH2]CCCC#N + [O]N=O | 60.0 |
| N-O | N#CCCCC[O] + [N]=O | 41.4 |
| C-H | N#C[CH]CCCON=O + hydrogen atom, [H] | 93.1 |
| C-H | N#CC[CH]CCON=O + hydrogen atom, [H] | 100.5 |
| C-H | N#CCC[CH]CON=O + hydrogen atom, [H] | 100.4 |
| C-H | N#CCCC[CH]ON=O + hydrogen atom, [H] | 96.2 |

### C=CCC1C=CNC=C1

| bond | radicals formed | bond dissociation enthalpy (kcal/mol) |
| --- | --- | --- |
| C-C | vinyl radical, [CH]=C + [CH2]C1C=CNC=C1 | 101.2 |
| C-C | allyl radical, [CH2]C=C + [CH]1C=CNC=C1 | 46.9 |
| C-H | [CH]=CCC1C=CNC=C1 + hydrogen atom, [H] | 111.0 |
| C-H | C=[C]CC1C=CNC=C1 + hydrogen atom, [H] | 107.5 |
| C-H | C=C[CH]C1C=CNC=C1 + hydrogen atom, [H] | 86.0 |
| C-H | C=CC[C]1C=CNC=C1 + hydrogen atom, [H] | 71.8 |
| C-H | C=CCC1[C]=CNC=C1 + hydrogen atom, [H] | 113.2 |
| C-H | C=CCC1C=[C]NC=C1 + hydrogen atom, [H] | 111.4 |
| N-H | C=CCC1C=C[N]C=C1 + hydrogen atom, [H] | 81.2 |

### C=CC(F)OC(C)=N

| bond | radicals formed | bond dissociation enthalpy (kcal/mol) |
| --- | --- | --- |
| C-C | vinyl radical, [CH]=C + CC(=N)O[CH]F | 103.2 |
| C-F | C=C[CH]OC(C)=N + fluorine atom, [F] | 101.3 |
| C-O | C=C[CH]F + CC(=N)[O] | 70.0 |
| C-O | C=CC([O])F + C[C]=N | 94.6 |
| C-C | C=CC(F)O[C]=N + methyl radical, [CH3] | 96.3 |
| C-H | [CH]=CC(F)OC(C)=N + hydrogen atom, [H] | 111.8 |
| C-H | C=[C]C(F)OC(C)=N + hydrogen atom, [H] | 111.5 |
| C-H | C=C[C](F)OC(C)=N + hydrogen atom, [H] | 89.5 |
| C-H | [CH2]C(=N)OC(F)C=C + hydrogen atom, [H] | 96.1 |
| N-H | C=CC(F)OC(C)=[N] + hydrogen atom, [H] | 98.6 |

### C#CCC(=O)NCCO

| bond | radicals formed | bond dissociation enthalpy (kcal/mol) |
| --- | --- | --- |
| C-C | [C]#C + [CH2]C(=O)NCCO | 122.2 |
| C-C | C#C[CH2] + O=[C]NCCO | 78.2 |
| C-N | C#CC[C]=O + [NH]CCO | 100.0 |
| C-N | C#CCC([NH])=O + [CH2]CO | 101.0 |
| C-C | C#CCC(=O)N[CH2] + [CH2]O | 82.2 |
| C-O | C#CCC(=O)NC[CH2] + hydroxyl radical, [OH] | 96.7 |
| C-H | [C]#CCC(=O)NCCO + hydrogen atom, [H] | 133.7 |
| C-H | C#C[CH]C(=O)NCCO + hydrogen atom, [H] | 86.9 |
| N-H | C#CCC(=O)[N]CCO + hydrogen atom, [H] | 110.1 |
| C-H | C#CCC(=O)N[CH]CO + hydrogen atom, [H] | 94.0 |
| C-H | C#CCC(=O)NC[CH]O + hydrogen atom, [H] | 92.6 |
| O-H | C#CCC(=O)NCC[O] + hydrogen atom, [H] | 106.2 |

### CC#Cc1ncn[nH]1

| bond | radicals formed | bond dissociation enthalpy (kcal/mol) |
| --- | --- | --- |
| C-C | methyl radical, [CH3] + [C]#Cc1ncn[nH]1 | 126.2 |
| C-C | [C]#CC + [c]1ncn[nH]1 | 144.5 |
| C-H | [CH2]C#Cc1ncn[nH]1 + hydrogen atom, [H] | 89.5 |
| C-H | CC#Cc1n[c]n[nH]1 + hydrogen atom, [H] | 118.7 |
| N-H | CC#CC1=NC=N[N]1 + hydrogen atom, [H] | 103.6 |

### CC(=O)C=CCOO

| bond | radicals formed | bond dissociation enthalpy (kcal/mol) |
| --- | --- | --- |
| C-C | methyl radical, [CH3] + O=[C]C=CCOO | 84.2 |
| C-C | acetyl radical, C[C]=O + [CH]=CCOO | 95.9 |
| C-O | [CH2]C=CC(C)=O + [O]O | 51.5 |
| O-O | CC(=O)C=CC[O] + hydroxyl radical, [OH] | 43.8 |
| C-H | [CH2]C(=O)C=CCOO + hydrogen atom, [H] | 96.2 |
| C-H | CC(=O)[C]=CCOO + hydrogen atom, [H] | 110.7 |
| C-H | CC(=O)C=[C]COO + hydrogen atom, [H] | 109.2 |
| C-H | CC(=O)C=C[CH]OO + hydrogen atom, [H] | 78.8 |
| O-H | CC(=O)C=CCO[O] + hydrogen atom, [H] | 85.9 |